# Conformers, calculated (isolated molecules, atoms numbered as in the SMILES, hydrogens last, machine-learned potential, ±0.4 kJ/mol)

## O=C(Cc1cnncn1)[C@@H]1CCC[C@@H]2COC[C@@H]21

| conformer | shape | relative energy (kJ/mol) |
| --- | --- | --- |
| 1 | O1-C2-C3-C4 71°; C2-C3-C4-C5 -64°; O1-C2-C10-C11 16°; C2 on C10 equatorial; C15 on C14 equatorial; C17 on C18 axial | 0.0 |
| 2 | O1-C2-C3-C4 23°; C2-C3-C4-C5 -69°; O1-C2-C10-C11 129°; C2 on C10 equatorial; C15 on C14 equatorial; C17 on C18 axial | 3.8 |
| 3 | O1-C2-C3-C4 29°; C2-C3-C4-C5 -68°; O1-C2-C10-C11 127°; C2 on C10 equatorial; C15 on C14 equatorial; C17 on C18 axial | 3.9 |
| 4 | O1-C2-C3-C4 106°; C2-C3-C4-C5 -88°; O1-C2-C10-C11 73°; C2 on C10 equatorial; C15 on C14 equatorial; C17 on C18 axial | 5.5 |

## O=C(Cc1cnncn1)[C@@H]1CCC[C@@H]2COC[C@H]21

| conformer | shape | relative energy (kJ/mol) |
| --- | --- | --- |
| 1 | O1-C2-C3-C4 97°; C2-C3-C4-C5 -83°; O1-C2-C10-C11 95°; C2 on C10 equatorial; C15 on C14 equatorial; C17 on C18 equatorial | 0.0 |
| 2 | O1-C2-C3-C4 95°; C2-C3-C4-C5 -91°; O1-C2-C10-C11 97°; C2 on C10 equatorial; C15 on C14 equatorial; C17 on C18 equatorial | 0.0 |
| 3 | O1-C2-C3-C4 -71°; C2-C3-C4-C5 63°; O1-C2-C10-C11 109°; C2 on C10 equatorial; C15 on C14 equatorial; C17 on C18 equatorial | 0.1 |
| 4 | O1-C2-C3-C4 -20°; C2-C3-C4-C5 65°; O1-C2-C10-C11 93°; C2 on C10 equatorial; C15 on C14 equatorial; C17 on C18 equatorial | 0.9 |
| 5 | O1-C2-C3-C4 37°; C2-C3-C4-C5 -73°; O1-C2-C10-C11 113°; C2 on C10 equatorial; C15 on C14 equatorial; C17 on C18 equatorial | 2.1 |

## O=C(Cc1cnncn1)[C@@H]1CCC[C@H]2COC[C@@H]21

| conformer | shape | relative energy (kJ/mol) |
| --- | --- | --- |
| 1 | O1-C2-C3-C4 21°; C2-C3-C4-C5 -72°; O1-C2-C10-C11 36°; C2 on C10 axial; C15 on C14 equatorial; C17 on C18 equatorial | 0.0 |
| 2 | O1-C2-C3-C4 -100°; C2-C3-C4-C5 85°; O1-C2-C10-C11 40°; C2 on C10 axial; C15 on C14 equatorial; C17 on C18 equatorial | 0.5 |
| 3 | O1-C2-C3-C4 62°; C2-C3-C4-C5 -80°; O1-C2-C10-C11 108°; C2 on C10 axial; C15 on C14 equatorial; C17 on C18 equatorial | 2.8 |
| 4 | O1-C2-C3-C4 124°; C2-C3-C4-C5 111°; O1-C2-C10-C11 67°; C2 on C10 axial; C15 on C14 equatorial; C17 on C18 equatorial | 5.6 |
| 5 | O1-C2-C3-C4 145°; C2-C3-C4-C5 125°; O1-C2-C10-C11 118°; C2 on C10 axial; C15 on C14 equatorial; C17 on C18 equatorial | 6.3 |

## O=C(Cc1cnncn1)[C@@H]1CCC[C@H]2COC[C@H]21

| conformer | shape | relative energy (kJ/mol) |
| --- | --- | --- |
| 1 | O1-C2-C3-C4 104°; C2-C3-C4-C5 -87°; O1-C2-C10-C11 88°; C2 on C10 equatorial; C15 on C14 axial; C17 on C18 equatorial | 0.0 |
| 2 | O1-C2-C3-C4 -67°; C2-C3-C4-C5 71°; O1-C2-C10-C11 117°; C2 on C10 axial; C15 on C14 equatorial; C17 on C18 axial | 2.6 |
| 3 | O1-C2-C3-C4 128°; C2-C3-C4-C5 138°; O1-C2-C10-C11 90°; C2 on C10 equatorial; C15 on C14 axial; C17 on C18 equatorial | 4.2 |
| 4 | O1-C2-C3-C4 -31°; C2-C3-C4-C5 72°; O1-C2-C10-C11 103°; C2 on C10 axial; C15 on C14 equatorial; C17 on C18 axial | 5.4 |
| 5 | O1-C2-C3-C4 142°; C2-C3-C4-C5 118°; O1-C2-C10-C11 103°; C2 on C10 equatorial; C15 on C14 axial; C17 on C18 equatorial | 5.4 |